## Enthalpies of isomers, calculated (isolated molecules, 298.15 K)

### C10H13NO (±0.01 eV)

isomer: enthalpy above the lowest of these (eV)
- C#CCC/N=C(/CC#CC)OC: 0.181
- C#CCC/N=C(\CC#CC)OC: 0.000

### C7H9FO2S2 (±0.02 eV)

- CS(=O)(=O)[C@H](F)Cc1cccs1: 1.244
- O=C(O)[C@]1(F)C[C@@H]2CCS[C@@H]2S1: 0.000

### C14H23BrOS (±0.012 eV)

- CS[C@H]1C[C@H](C(=O)CC2CCCCC2)C[C@H]1Br: 0.101
- CS[C@H]1C[C@@H](C(=O)CC2CCCCC2)C[C@H]1Br: 0.100
- CS[C@H]1C[C@H](C(=O)CC2CCCCC2)C[C@@H]1Br: 0.043
- CS[C@H]1C[C@@H](C(=O)CC2CCCCC2)C[C@@H]1Br: 0.000

### C5H8O4 (±0.018 eV)

- CO[C@H]1C(=O)OC[C@H]1O: 0.588
- O=C1OC[C@H](O)[C@@H]1CO: 0.000